Geometry and vibrations (computed, isolated molecules, Å, at the energy minimum)

O=[N+]([O-])[C@@H](O)COP(=O)(O)O, C2H6NO7P:

17
O=[N+]([O-])[C@@H](O)COP(=O)(O)O
N -0.23 1.39 1.46
O -0.48 -1.90 -0.43
H 1.90 1.25 -0.31
H 0.05 -1.38 1.15
H 1.89 -0.53 -0.33
O -1.38 1.00 1.40
H -2.32 0.36 -0.31
P -0.79 -0.74 -1.27
O 0.50 -0.86 1.85
O -0.72 -1.03 -2.81
H -0.43 -1.93 -2.98
O -2.20 -0.09 -1.16
C 0.89 0.34 1.35
O 0.12 2.55 1.56
C 1.31 0.37 -0.12
H 1.69 0.75 1.97
O 0.19 0.47 -1.01

Vibrational wavenumbers, cm⁻¹: 46, 71, 111, 168, 171, 202, 225, 302, 308, 325, 381, 428, 468, 474, 511, 528, 547, 692, 726, 764, 842, 883, 912, 949, 986, 1037, 1056, 1113, 1138, 1215, 1289, 1310, 1322, 1383, 1402, 1418, 1495, 1519, 1621, 3086, 3124, 3159, 3483, 3734, 3861
Zero-point energy: 72.6 kcal/mol
Entropy at 298.15 K (vibrations below 60 cm^-1 counted as 60): 434.2 J/(mol K)
Rotational constants (GHz): 1.776, 0.749, 0.695

N#C[C@@](O)(CCO)Cc1ccc(F)cc1, C11H12FNO2:

27
N#C[C@@](O)(CCO)Cc1ccc(F)cc1
N -2.91 -0.40 0.10
H 1.19 -2.05 -0.33
C 1.89 2.62 -0.45
C -0.54 2.09 0.79
C 0.47 1.13 0.83
C 1.69 1.41 0.20
H 2.49 0.69 0.24
C 0.26 -0.19 1.52
C 0.24 -1.59 -0.61
C -0.36 3.30 0.14
O -0.58 -2.38 1.54
H -0.29 -0.06 2.45
C -1.85 -0.76 0.37
H 0.46 -0.66 -1.15
H -1.46 -4.22 -1.33
C -0.48 -1.25 0.70
H -1.13 4.05 0.10
H -0.82 -3.13 0.98
C -0.53 -2.50 -1.53
H 0.06 -2.71 -2.42
O -0.81 -3.72 -0.83
H -1.49 1.89 1.27
C 0.86 3.54 -0.47
F 1.05 4.71 -1.10
H -1.46 -2.02 -1.84
H 1.22 -0.64 1.78
H 2.83 2.86 -0.93

Vibrational wavenumbers, cm⁻¹: 34, 50, 56, 84, 137, 166, 170, 200, 255, 282, 311, 324, 329, 389, 406, 422, 428, 497, 505, 538, 585, 620, 644, 653, 677, 737, 794, 833, 850, 860, 871, 904, 959, 968, 981, 1000, 1036, 1063, 1099, 1116, 1131, 1138, 1180, 1219, 1240, 1256, 1268, 1290, 1319, 1324, 1343, 1357, 1379, 1441, 1450, 1466, 1469, 1491, 1531, 1555, 1643, 1661, 2278, 3034, 3051, 3061, 3081, 3110, 3114, 3177, 3193, 3216, 3218, 3708, 3861
Zero-point energy: 134.5 kcal/mol
Entropy at 298.15 K (vibrations below 60 cm^-1 counted as 60): 495.8 J/(mol K)
Rotational constants (GHz): 1.243, 0.307, 0.296

C(=N\[C@@H]1CCCNC1)/c1cccc2ncccc12, C15H17N3:

35
C(=N\[C@@H]1CCCNC1)/c1cccc2ncccc12
H -4.17 -0.12 1.24
C 1.07 2.17 2.29
H 2.12 2.22 2.01
C 1.10 -0.86 -1.32
H -0.02 -2.68 -1.13
H 0.24 -3.11 -3.59
C 1.28 -2.77 -3.49
N -2.90 2.05 3.47
H -1.09 3.46 4.57
C 1.35 -1.28 -3.78
C -3.41 0.48 1.72
H 2.40 -0.97 -3.79
H 0.94 -1.06 -4.76
H -0.47 -0.74 -2.75
H 2.16 -0.55 -1.23
H 1.31 3.58 3.91
H 1.86 -3.34 -4.22
C -0.70 2.88 3.74
H -4.77 1.30 3.19
C 0.61 2.94 3.37
H 0.68 0.58 -2.86
C -3.75 1.29 2.82
H -1.80 -0.13 0.44
C 0.86 0.60 0.48
C -1.15 1.27 1.94
H 1.44 -2.65 -0.15
C -2.11 0.47 1.28
N 1.73 -3.14 -2.16
C -1.60 2.05 3.04
H 1.94 0.80 0.37
H 2.73 -2.98 -2.08
C 1.03 -2.38 -1.12
N 0.29 -0.22 -0.31
C 0.23 1.34 1.57
C 0.59 -0.50 -2.71

Vibrational wavenumbers, cm⁻¹: 20, 46, 56, 76, 140, 161, 180, 218, 238, 288, 293, 360, 384, 430, 435, 449, 466, 479, 500, 534, 550, 568, 591, 664, 665, 734, 760, 772, 822, 825, 831, 842, 874, 890, 914, 928, 946, 972, 981, 982, 997, 1002, 1025, 1039, 1054, 1082, 1091, 1114, 1122, 1136, 1165, 1173, 1179, 1198, 1230, 1243, 1254, 1279, 1297, 1321, 1334, 1346, 1348, 1373, 1381, 1387, 1394, 1401, 1421, 1432, 1452, 1482, 1489, 1490, 1500, 1503, 1505, 1543, 1614, 1636, 1652, 1691, 2932, 2988, 3019, 3026, 3029, 3034, 3074, 3082, 3091, 3092, 3162, 3174, 3196, 3201, 3213, 3236, 3507
Zero-point energy: 186.3 kcal/mol
Entropy at 298.15 K (vibrations below 60 cm^-1 counted as 60): 506.8 J/(mol K)
Rotational constants (GHz): 0.953, 0.194, 0.172

COc1ccc([C@H]2CC[C@H](N)CC2)cc1, C13H19NO:

34
COc1ccc([C@H]2CC[C@H](N)CC2)cc1
C 0.88 2.40 -1.53
H -4.21 -2.70 2.33
H -3.56 -2.07 3.68
C 2.64 0.76 -1.66
C 0.13 1.54 -0.75
H -2.11 -0.17 -0.45
H 3.61 0.43 -2.00
C 1.86 -0.10 -0.87
C -1.52 -1.07 -0.26
H 4.01 1.68 -3.87
C 0.61 0.27 -0.41
H -3.27 -2.30 0.09
C -0.22 -0.68 0.43
H -0.84 1.86 -0.41
C -1.33 -1.08 2.66
H -1.78 -2.97 0.73
H -1.30 -1.51 -1.23
C 4.08 2.56 -3.23
C -0.51 -0.10 1.82
H -1.06 0.83 1.71
C -2.33 -2.04 0.59
O 2.81 2.93 -2.74
H 4.44 3.40 -3.81
H 0.52 3.38 -1.79
H -3.21 -0.54 1.83
C -2.63 -1.46 1.97
H 4.77 2.35 -2.41
H 0.37 -1.59 0.57
C 2.14 2.02 -1.98
H 0.42 0.14 2.33
H 2.26 -1.07 -0.62
H -1.55 -0.65 3.64
N -3.34 -2.45 2.77
H -0.76 -2.00 2.84

Vibrational wavenumbers, cm⁻¹: 30, 57, 64, 98, 165, 190, 214, 228, 250, 264, 270, 323, 333, 403, 426, 432, 459, 470, 480, 534, 552, 606, 648, 740, 770, 798, 804, 822, 842, 843, 878, 909, 920, 943, 970, 976, 991, 1030, 1047, 1063, 1085, 1088, 1118, 1124, 1134, 1148, 1183, 1196, 1213, 1218, 1229, 1257, 1281, 1283, 1286, 1314, 1329, 1335, 1346, 1348, 1362, 1376, 1403, 1416, 1428, 1455, 1479, 1486, 1490, 1495, 1506, 1506, 1518, 1554, 1629, 1655, 1665, 2937, 3006, 3020, 3021, 3023, 3025, 3027, 3067, 3070, 3078, 3082, 3087, 3156, 3171, 3175, 3205, 3219, 3492, 3578
Zero-point energy: 189.0 kcal/mol
Entropy at 298.15 K (vibrations below 60 cm^-1 counted as 60): 491.3 J/(mol K)
Rotational constants (GHz): 2.324, 0.222, 0.221

CCc1cc(C(F)(F)F)no1, C6H6F3NO:

17
CCc1cc(C(F)(F)F)no1
C -1.51 1.93 1.38
C -0.19 1.88 0.63
H -0.24 2.47 -0.29
N 0.78 -1.60 0.77
H -1.46 1.34 2.29
C 0.71 -1.46 -0.53
H -2.32 1.54 0.77
H -1.76 2.96 1.65
H 0.61 2.31 1.24
C 0.98 -2.63 -1.42
F 1.39 -3.70 -0.75
C 0.34 -0.15 -0.92
H 0.21 0.23 -1.92
F -0.12 -2.97 -2.11
C 0.20 0.50 0.26
F 1.92 -2.32 -2.32
O 0.46 -0.35 1.27

Vibrational wavenumbers, cm⁻¹: 17, 44, 100, 145, 177, 218, 314, 323, 384, 428, 456, 561, 589, 648, 704, 737, 762, 789, 815, 962, 972, 991, 1023, 1081, 1097, 1122, 1187, 1228, 1238, 1272, 1346, 1360, 1420, 1487, 1497, 1507, 1514, 1545, 1652, 3052, 3059, 3108, 3133, 3140, 3287
Zero-point energy: 75.0 kcal/mol
Entropy at 298.15 K (vibrations below 60 cm^-1 counted as 60): 417.1 J/(mol K)
Rotational constants (GHz): 2.882, 0.570, 0.540